Reaction thermochemistry, calculated (gas phase, 298.15 K, machine-learned potential, ±0.03 eV)

reaction	type	heat of reaction (eV)
CCCOC(=O)C(O)S(C)(=O)=O + O ⇌ CCCO + CS(=O)(=O)C(O)C(=O)O	hydrolysis of the C(=O)-O bond	0.278
CCCOC(=O)C(O)S(C)(=O)=O + ClCl ⇌ CCCOC(=O)C(O)S(=O)(=O)CCl + Cl	chlorination of a saturated carbon	-0.984
CCCOC(=O)C(O)S(C)(=O)=O + ClCl ⇌ CC(Cl)COC(=O)C(O)S(C)(=O)=O + Cl	chlorination of a saturated carbon	-1.252
CCCOC(=O)C(O)S(C)(=O)=O + C ⇌ CCC + COC(=O)C(O)S(C)(=O)=O	exchange of groups with methane	0.296
CCCOC(=O)C(O)SC ⇌ CCCOC(=O)C(=O)SC + [H][H]	loss of hydrogen from the alcohol	0.613
CCCOC(=O)C(O)SC + OO ⇌ CCCOC(=O)C(O)S(C)=O + O	oxidation of the sulfur atom with hydrogen peroxide	-2.226
CCCOC(=O)C(O)SC + C ⇌ CCC + COC(=O)C(O)SC	exchange of groups with methane	0.262
CCCOC(=O)C(O)SC + ClCl ⇌ CCCOC(=O)C(O)(Cl)SC + Cl	chlorination of a saturated carbon	-1.224
CCOC(=O)C(C)O ⇌ CCOC(=O)C(C)=O + [H][H]	loss of hydrogen from the alcohol	0.921
CCOC(=O)C(C)O + O ⇌ CC(O)C(=O)O + CCO	hydrolysis of the C(=O)-O bond	0.227
CCOC(=O)C(C)O + ClCl ⇌ CC(O)C(=O)OCCCl + Cl	chlorination of a saturated carbon	-1.159
CCOC(=O)C(C)O + C ⇌ CC(C)O + CCOC=O	exchange of groups with methane	0.393
CCOC(=O)C(O)Br + C ⇌ CC + COC(=O)C(O)Br	exchange of groups with methane	0.259
CCOC(=O)C(O)Br + ClCl ⇌ O=C(OCCCl)C(O)Br + Cl	chlorination of a saturated carbon	-1.138
CCOC(=O)C(O)Br + O ⇌ CCO + O=C(O)C(O)Br	hydrolysis of the C(=O)-O bond	0.268
CCOC(=O)C(O)Br ⇌ CCOC(=O)C(=O)Br + [H][H]	loss of hydrogen from the alcohol	0.920
CCOC(=O)C(O)C(=O)OC + C ⇌ CC + COC(=O)C(O)C(=O)OC	exchange of groups with methane	0.252
CCOC(=O)C(O)C(=O)OC + ClCl ⇌ COC(=O)C(O)C(=O)OC(C)Cl + Cl	chlorination of a saturated carbon	-1.320
CCOC(=O)C(O)C(=O)OC + ClCl ⇌ COC(=O)C(O)C(=O)OCCCl + Cl	chlorination of a saturated carbon	-1.200
CCOC(=O)C(O)C(=O)OC + C ⇌ CCOC=O + COC(=O)C(C)O	exchange of groups with methane	0.145
CCOC(=O)C(O)C(C)C + ClCl ⇌ CCOC(=O)C(O)C(C)(C)Cl + Cl	chlorination of a saturated carbon	-1.339
CCOC(=O)C(O)C(C)C + O ⇌ CC(C)C(O)C(=O)O + CCO	hydrolysis of the C(=O)-O bond	0.231
CCOC(=O)C(O)C(C)C + C ⇌ CC + CCOC(=O)C(O)CC	exchange of groups with methane	0.188
CCOC(=O)C(O)C(C)C ⇌ CCOC(=O)C=C(C)C + O	loss of water	0.346
CCOC(=O)C(O)C(F)(F)F + O ⇌ CCO + O=C(O)C(O)C(F)(F)F	hydrolysis of the C(=O)-O bond	0.267
CCOC(=O)C(O)C(F)(F)F + ClCl ⇌ CCOC(=O)C(O)(Cl)C(F)(F)F + Cl	chlorination of a saturated carbon	-1.153
CCOC(=O)C(O)C(F)(F)F + ClCl ⇌ O=C(OCCCl)C(O)C(F)(F)F + Cl	chlorination of a saturated carbon	-1.125
CCOC(=O)C(O)C(F)(F)F ⇌ CCOC(=O)C(=O)C(F)(F)F + [H][H]	loss of hydrogen from the alcohol	1.363
CCOC(=O)C(O)C1CC1 + C ⇌ CC1CC1 + CCOC(=O)CO	exchange of groups with methane	0.286
CCOC(=O)C(O)C1CC1 ⇌ CCOC(=O)C=C1CC1 + O	loss of water	0.844
CCOC(=O)C(O)C1CC1 + [H][H] ⇌ CCCC(O)C(=O)OCC	opening of the three-membered ring with hydrogen	-1.563
CCOC(=O)C(O)C1CC1 + C ⇌ CCOC(C)=O + OCC1CC1	exchange of groups with methane	0.251
CCOC(=O)C(O)C=O + C#N ⇌ CCOC(=O)C(O)C(O)C#N	addition of hydrogen cyanide to the carbonyl group	-0.743
CCOC(=O)C(O)C=O + NO ⇌ CCOC(=O)C(O)C=NO + O	oxime formation	-0.586
CCOC(=O)C(O)C=O + C ⇌ CC + COC(=O)C(O)C=O	exchange of groups with methane	0.258
CCOC(=O)C(O)C=O + O ⇌ CCOC(=O)C(O)C(O)O	hydration of the carbonyl group	-0.519
CCOC(=O)C(O)CC + ClCl ⇌ CCC(O)C(=O)OCCCl + Cl	chlorination of a saturated carbon	-1.172
CCOC(=O)C(O)CC + C ⇌ CC + CCC(O)C(=O)OC	exchange of groups with methane	0.250
CCOC(=O)C(O)CC ⇌ CC=CC(=O)OCC + O	loss of water	0.380
CCOC(=O)C(O)CC + ClCl ⇌ CCOC(=O)C(O)C(C)Cl + Cl	chlorination of a saturated carbon	-1.331
CCOC(=O)C(O)CO + ClCl ⇌ CCOC(=O)C(O)(Cl)CO + Cl	chlorination of a saturated carbon	-1.372
CCOC(=O)C(O)CO ⇌ C=C(O)C(=O)OCC + O	loss of water	0.198
CCOC(=O)C(O)CO + C ⇌ CCO + CCOC(=O)CO	exchange of groups with methane	0.340
CCOC(=O)C(O)CO ⇌ CCOC(=O)C(=O)CO + [H][H]	loss of hydrogen from the alcohol	1.000
CCOC(=O)C(O)Cl ⇌ CCOC(=O)C(=O)Cl + [H][H]	loss of hydrogen from the alcohol	0.900
CCOC(=O)C(O)Cl + ClCl ⇌ CC(Cl)OC(=O)C(O)Cl + Cl	chlorination of a saturated carbon	-1.267
CCOC(=O)C(O)Cl + C ⇌ CCOC(C)=O + OCCl	exchange of groups with methane	0.140
CCOC(=O)C(O)Cl + ClCl ⇌ CCOC(=O)C(O)(Cl)Cl + Cl	chlorination of a saturated carbon	-1.071